## Geometry, computed (isolated molecules, Å, at the energy minimum)

### CCCN(C)c1c(CC)cccc1OC(F)(F)F, C13H18F3NO

Rotational constants (GHz): 0.555, 0.331, 0.242

36
CCCN(C)c1c(CC)cccc1OC(F)(F)F
H 1.6276 -0.1504 1.9912
C -0.2183 -0.1979 -2.9894
H -3.0125 0.2994 3.3879
C 1.0294 0.2808 -3.3661
F 3.6882 -0.7111 -0.1042
H 1.2985 0.3357 -4.4109
F 4.4678 1.1185 -0.9080
F 4.1388 0.9412 1.2061
H -1.2170 -2.3203 0.1191
H 0.4395 1.9747 1.4359
H -0.5676 0.7693 3.3437
H 0.2228 -1.1512 2.3913
H 1.2176 -1.5601 0.9962
H -2.2558 -0.6297 2.0898
H 2.8927 1.1120 -2.6763
H -3.1622 0.8306 1.7143
H -1.0779 1.8503 0.5390
N -0.0748 0.0505 0.7075
H -1.4604 2.2092 2.9290
C -1.9352 -0.8250 -1.2636
C 1.9307 0.7094 -2.4015
C 1.5618 0.6239 -1.0679
C -1.8438 -2.2673 -0.7693
H -2.8302 -2.6550 -0.5170
C 0.8016 -0.7327 1.5674
H -1.4090 -2.9105 -1.5340
H -0.9206 -0.5206 -3.7468
O 2.4020 1.1082 -0.0562
H -2.5923 -0.7744 -2.1331
C -1.2156 1.2041 2.5806
C 3.6504 0.6140 0.0212
C -2.4843 0.3766 2.4387
C -0.4469 1.3456 1.2744
H -2.3749 -0.2067 -0.4822
C -0.5897 -0.2735 -1.6483
C 0.3195 0.1324 -0.6585

### C=C/C=C(\C(=O)Br)C1CC1, C8H9BrO

Rotational constants (GHz): 1.208, 0.645, 0.453

19
C=C/C=C(\C(=O)Br)C1CC1
C -1.3161 1.3956 -1.6820
H 3.1470 -0.3941 1.7631
C 1.0843 -0.8268 1.9315
C -1.6445 -0.8657 0.7067
H -1.6272 1.9653 -0.8186
C -0.4504 -0.3792 -0.0232
H -0.8194 -0.6924 -2.1458
C 0.7538 -0.3866 0.5904
C -0.6194 0.0871 -1.4240
H -1.9760 1.4526 -2.5330
H 0.5146 1.2394 -2.9397
C 0.1632 1.2679 -1.9202
C 2.3453 -0.7746 2.3825
H 2.5987 -1.1076 3.3776
O -1.8526 -0.8443 1.8739
H 1.5927 -0.0436 -0.0064
H 0.8203 1.7687 -1.2250
Br -3.0085 -1.6644 -0.4752
H 0.2944 -1.1971 2.5672

### CC(=O)O[C@H]1C[C@H](N)CCC1=O, C8H13NO3

Rotational constants (GHz): 1.819, 0.611, 0.542

25
CC(=O)O[C@H]1C[C@H](N)CCC1=O
O -1.2288 1.2805 1.4706
H 0.2766 -1.8750 -1.0797
H -1.3316 -1.2177 -0.8084
C -0.5386 1.0547 0.5054
N 1.2823 0.2094 -2.4064
C -0.2822 -0.9478 -0.9407
H 0.6870 -1.4223 4.5918
C -0.3908 1.9873 -0.6681
O 1.4052 0.0870 2.6446
H -1.9325 1.0887 -1.8829
C 0.1283 -1.6643 3.6953
H -0.9339 -1.4937 3.8582
C 0.5898 -0.7925 2.5691
C 0.2097 -0.2577 0.3254
H 1.4001 0.7624 -3.2457
C -0.1387 -0.0485 -2.1653
H 0.6648 2.2454 -0.7688
H -0.7012 1.9305 -2.8067
H 1.2734 -0.0327 0.2487
H -0.6187 -0.5575 -3.0092
O -0.0342 -1.1325 1.4167
C -0.8590 1.2791 -1.9451
H 1.7760 -0.6607 -2.5595
H 0.2627 -2.7117 3.4348
H -0.9657 2.8894 -0.4740

### CC(=O)O[C@H]1C[C@@H](N)CCC1=O, C8H13NO3

Rotational constants (GHz): 1.877, 0.572, 0.489

25
CC(=O)O[C@H]1C[C@@H](N)CCC1=O
N 1.2791 -0.2309 3.0840
O -1.3527 -1.0357 -2.6380
H -0.8030 -1.1877 -0.3338
C 0.2562 -0.2359 2.0439
C -0.0870 -0.3684 -0.4350
H 1.4743 -1.3017 -3.9486
O 0.6011 -0.4826 -1.6688
H 0.8533 -0.1427 3.9977
C -0.1881 -0.7543 -2.7353
H 1.4745 -1.3555 0.6480
C -0.5076 1.0809 2.0871
H -2.0370 2.1353 0.9359
H -2.2990 0.3922 1.0946
H 0.9306 0.3602 -4.1413
H -1.0039 1.1930 3.0525
H 1.7909 -1.1039 3.0828
H -0.0343 -0.9638 -4.8391
H 0.2137 1.8961 1.9975
C 0.5939 -0.6658 -4.0078
C -0.8645 0.9399 -0.3691
C 0.9348 -0.4082 0.6904
O -0.8775 1.7304 -1.2806
H 1.6619 0.3946 0.5544
H -0.4693 -1.0536 2.1689
C -1.5406 1.1684 0.9596